**Calculated bond dissociation enthalpy by substituent (isolated molecules, 298.15 K, machine-learned potential, ±0.02 eV)**

substituent: molecule, product, bond dissociation enthalpy (eV)
benzyl: O=C(CCc1ccccc1)Nc1cccc(O)c1, O=C(CCc1ccccc1)[N]c1cccc(O)c1 + [H], 4.144
trifluoromethyl: O=C(CC(F)(F)F)Nc1cccc(O)c1, O=C(CC(F)(F)F)[N]c1cccc(O)c1 + [H], 4.190
H: CC(=O)Nc1cccc(O)c1, CC(=O)[N]c1cccc(O)c1 + [H], 4.190
ethyl: CCCC(=O)Nc1cccc(O)c1, CCCC(=O)[N]c1cccc(O)c1 + [H], 4.229
formyl: O=CCC(=O)Nc1cccc(O)c1, O=CCC(=O)[N]c1cccc(O)c1 + [H], 4.284
methoxycarbonyl: COC(=O)CC(=O)Nc1cccc(O)c1, COC(=O)CC(=O)[N]c1cccc(O)c1 + [H], 4.316
aminomethyl: NCCC(=O)Nc1cccc(O)c1, NCCC(=O)[N]c1cccc(O)c1 + [H], 4.350
fluoro: O=C(CF)Nc1cccc(O)c1, O=C(CF)[N]c1cccc(O)c1 + [H], 4.391